Computed electron affinities of radicals (isolated molecules, 298.15 K, ±0.6 kcal/mol)

| radical | anion | electron affinity (kcal/mol) |
| --- | --- | --- |
| CSN1CCC([NH])CC1 | CSN1CCC([NH-])CC1 | 25.5 |
| O=C([CH]CO)c1cccc(C(F)(F)F)c1 | O=C([CH-]CO)c1cccc(C(F)(F)F)c1 | 61.8 |
| [O]CCC(=O)c1cccc(C(F)(F)F)c1 | O=C(CC[O-])c1cccc(C(F)(F)F)c1 | 62.2 |